## Conformers, computed (isolated molecules, atoms numbered as in the SMILES, hydrogens last, ±0.1 kcal/mol)

### CC(=O)O[C@@H]1CCC[C@H](OC(C)=O)O1

conformer: shape | relative energy (kcal/mol)
1: C1-C2-O4-C5 -178°; C2-O4-C5-C6 -86°; C8-C9-O10-C11 158°; C9-O10-C11-C12 175°; O4 on C5 equatorial; O10 on C9 equatorial | 0.00
2: C1-C2-O4-C5 -179°; C2-O4-C5-C6 -86°; C8-C9-O10-C11 86°; C9-O10-C11-C12 179°; O4 on C5 equatorial; O10 on C9 equatorial | 0.94
3: C1-C2-O4-C5 -174°; C2-O4-C5-C6 -159°; C8-C9-O10-C11 -62°; C9-O10-C11-C12 -175°; O4 on C5 equatorial; O10 on C9 equatorial | 2.81
4: C1-C2-O4-C5 8°; C2-O4-C5-C6 -168°; C8-C9-O10-C11 164°; C9-O10-C11-C12 176°; O4 on C5 equatorial; O10 on C9 equatorial | 2.92

### CC(=O)O[C@H]1CCCCO1

1: C1-C2-O4-C5 178°; C2-O4-C5-C6 83°; O4 on C5 axial | 0.00
2: C1-C2-O4-C5 175°; C2-O4-C5-C6 157°; O4 on C5 equatorial | 0.70
3: C1-C2-O4-C5 179°; C2-O4-C5-C6 85°; O4 on C5 equatorial | 1.57
4: C1-C2-O4-C5 -11°; C2-O4-C5-C6 167°; O4 on C5 axial | 3.85
5: C1-C2-O4-C5 178°; C2-O4-C5-C6 81° | 4.03

### CC(C)(C)[C@H]1CCC[C@H](C(F)(F)F)O1

1: C1-C2-C5-C6 179°; C8-C9-C10-F11 -57°; C2 on C5 equatorial; C10 on C9 axial | 0.00
2: C1-C2-C5-C6 56°; C8-C9-C10-F11 177° | 1.70
3: C1-C2-C5-C6 -69°; C8-C9-C10-F11 175° | 3.18
4: C1-C2-C5-C6 63°; C8-C9-C10-F11 -57° | 3.34

### CC(C)(C)[C@H]1CCC[C@@H](C(F)(F)F)O1

1: C1-C2-C5-C6 60°; C8-C9-C10-F11 60°; C2 on C5 equatorial; C10 on C9 equatorial | 0.00
2: C1-C2-C5-C6 173°; C8-C9-C10-F11 -65° | 4.70
3: C1-C2-C5-C6 61°; C8-C9-C10-F11 -58° | 6.40

### CC(C)(C)[C@H]1CCC[C@H](CO)O1

1: C1-C2-C5-C6 60°; C8-C9-C10-O11 -175°; C9-C10-O11-H32 35°; C2 on C5 equatorial; C10 on C9 axial; hydrogen bond O11-H···O12 2.17 Å | 0.00
2: C1-C2-C5-C6 56°; C8-C9-C10-O11 180°; C9-C10-O11-H32 46°; hydrogen bond O11-H···O12 2.29 Å | 2.48
3: C1-C2-C5-C6 59°; C8-C9-C10-O11 64°; C9-C10-O11-H32 67°; C2 on C5 equatorial; C10 on C9 axial | 2.59
4: C1-C2-C5-C6 -68°; C8-C9-C10-O11 178°; C9-C10-O11-H32 53° | 2.80
5: C1-C2-C5-C6 -56°; C8-C9-C10-O11 -61°; C9-C10-O11-H32 -52° | 3.40

### CC(C)(C)[C@H]1CCC[C@@H](F)O1

1: C1-C2-C5-C6 178°; C2 on C5 equatorial; F10 on C9 equatorial | 0.00
2: C1-C2-C5-C6 -59° | 1.71
3: C1-C2-C5-C6 55° | 4.21
4: C1-C2-C5-C6 -176° | 5.65